**Proton affinities, computed (gas phase, 298.15 K, ±0.5 kcal/mol)**

CN(C)CNC(=O)NCS

ion formed	atom	proton affinity (kcal/mol)
C[NH+](C)CNC(=O)NCS	N	232.0

CN(C)CNC(=O)NC[N+](=O)[O-]

ion formed	atom	proton affinity (kcal/mol)
C[NH+](C)CNC(=O)NC[N+](=O)[O-]	N	229.5

CNC(=O)NCC(=O)OC

ion formed	atom	proton affinity (kcal/mol)
CNC(=[OH+])NCC(=O)OC	O	224.0